## Proton affinities, computed (isolated molecules, 298.15 K, from a machine-learned potential, ±1.9 kJ/mol)

### BrC1OC1C1CCC1

{"ion_formed": "BrC1[OH+]C1C1CCC1", "atom": "O", "proton_affinity_kj_per_mol": 784.7}

### CC(=O)C1SC1(N)F

{"ion_formed": "CC(=O)C1SC1([NH3+])F", "atom": "N", "proton_affinity_kj_per_mol": 874.4}
{"ion_formed": "CC(=[OH+])C1SC1(N)F", "atom": "O", "proton_affinity_kj_per_mol": 829.4}

### O=C(F)CCCl

{"ion_formed": "[OH+]=C(F)CCCl", "atom": "O", "proton_affinity_kj_per_mol": 737.9}

### O=CCOC[SiH3]

{"ion_formed": "O=CC[OH+]C[SiH3]", "atom": "O", "proton_affinity_kj_per_mol": 813.2}
{"ion_formed": "[OH+]=CCOC[SiH3]", "atom": "O", "proton_affinity_kj_per_mol": 807.8}

### CC(C)(C)CCCCN

{"ion_formed": "CC(C)(C)CCCC[NH3+]", "atom": "N", "proton_affinity_kj_per_mol": 928.1}

### NC1(C(F)(F)F)CCC1

{"ion_formed": "[NH3+]C1(C(F)(F)F)CCC1", "atom": "N", "proton_affinity_kj_per_mol": 873.0}

### C#Cc1cc(O)[nH]n1

{"ion_formed": "C#Cc1cc(O)[nH][nH+]1", "atom": "N", "proton_affinity_kj_per_mol": 905.7}
{"ion_formed": "C#Cc1cc([OH2+])[nH]n1", "atom": "O", "proton_affinity_kj_per_mol": 669.8}

### NCc1nsnc1F

{"ion_formed": "[NH3+]Cc1nsnc1F", "atom": "N", "proton_affinity_kj_per_mol": 885.6}
{"ion_formed": "NCc1[nH+]snc1F", "atom": "N", "proton_affinity_kj_per_mol": 852.3}
{"ion_formed": "NCc1ns[nH+]c1F", "atom": "N", "proton_affinity_kj_per_mol": 813.2}

### CP(C)c1cnon1

{"ion_formed": "C[PH+](C)c1cnon1", "atom": "P", "proton_affinity_kj_per_mol": 885.8}
{"ion_formed": "CP(C)c1cno[nH+]1", "atom": "N", "proton_affinity_kj_per_mol": 823.9}
{"ion_formed": "CP(C)c1c[nH+]on1", "atom": "N", "proton_affinity_kj_per_mol": 806.4}

### CSc1cc(C=O)no1

{"ion_formed": "CSc1cc(C=O)[nH+]o1", "atom": "N", "proton_affinity_kj_per_mol": 851.7}
{"ion_formed": "CSc1cc(C=[OH+])no1", "atom": "O", "proton_affinity_kj_per_mol": 792.6}
{"ion_formed": "C[SH+]c1cc(C=O)no1", "atom": "S", "proton_affinity_kj_per_mol": 758.9}